# Conformers, calculated (gas phase, atoms numbered as in the SMILES, hydrogens last, from a machine-learned potential, ±0.4 kJ/mol)

## CS[C@H]1C[C@H](N(C)C)CC[C@@H]1N(C)C

conformer: shape | ΔE (kJ/mol)
1: C1-S2-C3-C4 156°; C4-C5-N6-C7 58°; C10-C11-N12-C13 -52°; S2 on C3 equatorial; N6 on C5 axial; N12 on C11 equatorial | 0.0
2: C1-S2-C3-C4 77°; C4-C5-N6-C7 160°; C10-C11-N12-C13 55°; S2 on C3 axial; N6 on C5 equatorial; N12 on C11 axial | 5.3
3: C1-S2-C3-C4 161°; C4-C5-N6-C7 161°; C10-C11-N12-C13 56°; S2 on C3 axial; N6 on C5 equatorial; N12 on C11 axial | 6.2
4: C1-S2-C3-C4 158°; C4-C5-N6-C7 -52°; C10-C11-N12-C13 -47°; S2 on C3 axial; N6 on C5 equatorial; N12 on C11 axial | 21.2
5: C1-S2-C3-C4 158°; C4-C5-N6-C7 60°; C10-C11-N12-C13 -47°; S2 on C3 axial; N6 on C5 equatorial; N12 on C11 axial | 21.5

## CS[C@H]1C[C@@H](N(C)C)CC[C@@H]1N(C)C

1: C1-S2-C3-C4 53°; C4-C5-N6-C7 72°; C10-C11-N12-C13 -61°; S2 on C3 equatorial; N6 on C5 equatorial; N12 on C11 equatorial | 0.0
2: C1-S2-C3-C4 154°; C4-C5-N6-C7 -178°; C10-C11-N12-C13 -49°; S2 on C3 equatorial; N6 on C5 equatorial; N12 on C11 equatorial | 0.1
3: C1-S2-C3-C4 -80°; C4-C5-N6-C7 -72°; C10-C11-N12-C13 -62°; S2 on C3 equatorial; N6 on C5 equatorial; N12 on C11 equatorial | 0.9
4: C1-S2-C3-C4 -64°; C4-C5-N6-C7 176°; C10-C11-N12-C13 146°; S2 on C3 equatorial; N6 on C5 equatorial; N12 on C11 equatorial | 4.7
5: C1-S2-C3-C4 -64°; C4-C5-N6-C7 -73°; C10-C11-N12-C13 145°; S2 on C3 equatorial; N6 on C5 equatorial; N12 on C11 equatorial | 5.0